Vibrations, computed (gas phase, harmonic):

C[C@]1(N)S[C@]1(Cl)[N+](=O)[O-], C3H5ClN2O2S

Vibrational wavenumbers, cm⁻¹: 36, 130, 178, 208, 216, 245, 278, 303, 346, 364, 410, 452, 485, 559, 707, 716, 795, 868, 914, 945, 1045, 1070, 1136, 1337, 1364, 1417, 1424, 1497, 1501, 1623, 1661, 3053, 3131, 3160, 3547, 3647
Zero-point energy: 2.527 eV
Entropy at 298.15 K (vibrations below 60 cm^-1 counted as 60): 402.4 J/(mol K)
Rotational constants (GHz): 1.393, 1.195, 1.029

COCCC(=O)SCOC(C)=O, C7H12O4S

Vibrational wavenumbers, cm⁻¹: 15, 37, 41, 60, 70, 82, 108, 125, 164, 225, 236, 297, 309, 332, 395, 466, 485, 496, 560, 607, 662, 732, 750, 839, 853, 958, 976, 1013, 1038, 1045, 1072, 1074, 1116, 1173, 1189, 1206, 1260, 1264, 1280, 1310, 1354, 1379, 1410, 1422, 1455, 1460, 1481, 1481, 1487, 1501, 1511, 1527, 1756, 1806, 2995, 3001, 3041, 3056, 3060, 3067, 3104, 3115, 3143, 3145, 3183, 3183
Zero-point energy: 5.210 eV
Entropy at 298.15 K (vibrations below 60 cm^-1 counted as 60): 511.8 J/(mol K)
Rotational constants (GHz): 1.240, 0.415, 0.356

CCn1ncnc1Nc1ccccc1C(C)=O, C12H14N4O

Vibrational wavenumbers, cm⁻¹: 23, 39, 60, 84, 112, 120, 129, 190, 202, 230, 234, 260, 304, 313, 400, 415, 429, 438, 506, 526, 605, 606, 631, 662, 670, 720, 741, 745, 762, 773, 800, 841, 893, 894, 894, 972, 974, 984, 995, 1013, 1050, 1060, 1063, 1094, 1116, 1160, 1184, 1190, 1233, 1262, 1275, 1283, 1306, 1349, 1355, 1360, 1394, 1400, 1422, 1445, 1474, 1479, 1491, 1493, 1499, 1501, 1514, 1538, 1575, 1611, 1656, 1661, 1694, 3048, 3052, 3061, 3122, 3126, 3135, 3144, 3166, 3189, 3204, 3219, 3238, 3270, 3408
Zero-point energy: 6.866 eV
Entropy at 298.15 K (vibrations below 60 cm^-1 counted as 60): 520.1 J/(mol K)
Rotational constants (GHz): 0.759, 0.347, 0.244

N#CCC(=O)[C@H](CCO)c1nnon1, C7H8N4O3

Vibrational wavenumbers, cm⁻¹: 50, 65, 74, 105, 111, 125, 137, 191, 229, 275, 322, 356, 360, 403, 464, 485, 514, 595, 613, 667, 722, 746, 786, 817, 864, 910, 945, 963, 970, 1032, 1054, 1071, 1074, 1111, 1161, 1200, 1204, 1250, 1299, 1304, 1324, 1355, 1385, 1401, 1422, 1460, 1465, 1498, 1521, 1608, 1785, 2298, 3055, 3060, 3065, 3074, 3103, 3119, 3141, 3799
Zero-point energy: 4.374 eV
Entropy at 298.15 K (vibrations below 60 cm^-1 counted as 60): 478.4 J/(mol K)
Rotational constants (GHz): 1.171, 0.496, 0.448